# Calculated effects of one substituent (isolated molecules, 298.15 K, from a machine-learned potential, ±2 kJ/mol)

## Bond dissociation enthalpy

| substituent | molecule | product | bond dissociation enthalpy (kJ/mol) |
| --- | --- | --- | --- |
| amino | CC(C)(C=O)CN | [CH2]C(C)(C=O)CN + [H] | 424.1 |
| hydroxymethyl | CC(C)(C=O)CCO | [CH2]C(C)(C=O)CCO + [H] | 424.2 |
| tert-butyl | CC(C)(C)CC(C)(C)C=O | [CH2]C(C)(C=O)CC(C)(C)C + [H] | 424.3 |
| dimethylamino | CN(C)CC(C)(C)C=O | [CH2]C(C)(C=O)CN(C)C + [H] | 424.4 |
| vinyl | C=CCC(C)(C)C=O | [CH2]C(C)(C=O)CC=C + [H] | 424.5 |
| methylthio | CSCC(C)(C)C=O | [CH2]C(C)(C=O)CSC + [H] | 424.6 |
| carboxy | CC(C)(C=O)CC(=O)O | [CH2]C(C)(C=O)CC(=O)O + [H] | 424.7 |
| methyl | CCC(C)(C)C=O | [CH2]C(C)(C=O)CC + [H] | 424.7 |
| hydroxy | CC(C)(C=O)CO | [CH2]C(C)(C=O)CO + [H] | 424.8 |
| aminomethyl | CC(C)(C=O)CCN | [CH2]C(C)(C=O)CCN + [H] | 424.9 |
| trifluoromethyl | CC(C)(C=O)CC(F)(F)F | [CH2]C(C)(C=O)CC(F)(F)F + [H] | 424.9 |
| H | CC(C)(C)C=O | [CH2]C(C)(C)C=O + [H] | 425.0 |
| acetoxy | CC(=O)OCC(C)(C)C=O | [CH2]C(C)(C=O)COC(C)=O + [H] | 425.4 |
| methylsulfonyl | CC(C)(C=O)CS(C)(=O)=O | [CH2]C(C)(C=O)CS(C)(=O)=O + [H] | 425.4 |
| formyl | CC(C)(C=O)CC=O | [CH2]C(C)(C=O)CC=O + [H] | 425.9 |
| bromo | CC(C)(C=O)CBr | [CH2]C(C)(C=O)CBr + [H] | 426.5 |
| chloro | CC(C)(C=O)CCl | [CH2]C(C)(C=O)CCl + [H] | 426.9 |
| ethynyl | C#CCC(C)(C)C=O | C#CCC([CH2])(C)C=O + [H] | 427.0 |
| fluoro | CC(C)(C=O)CF | [CH2]C(C)(C=O)CF + [H] | 427.4 |
| acetyl | CC(=O)CC(C)(C)C=O | [CH2]C(C)(C=O)CC(C)=O + [H] | 427.5 |

| substituent | molecule | product | bond dissociation enthalpy (kJ/mol) |
| --- | --- | --- | --- |
| formyl | CCCNCC=O | CCCN[CH]C=O + [H] | 304.6 |
| acetyl | CCCNCC(C)=O | CCCN[CH]C(C)=O + [H] | 311.6 |
| vinyl | C=CCNCCC | C=C[CH]NCCC + [H] | 322.9 |
| carboxy | CCCNCC(=O)O | CCCN[CH]C(=O)O + [H] | 329.1 |
| phenyl | CCCNCc1ccccc1 | CCCN[CH]c1ccccc1 + [H] | 335.1 |
| ethynyl | C#CCNCCC | C#C[CH]NCCC + [H] | 338.4 |
| cyano | CCCNCC#N | CCCN[CH]C#N + [H] | 347.8 |
| carbamoyl | CCCNCC(N)=O | CCCN[CH]C(N)=O + [H] | 359.5 |
| methylsulfonyl | CCCNCS(C)(=O)=O | CCCN[CH]S(C)(=O)=O + [H] | 367.7 |
| aminomethyl | CCCNCCN | CCCN[CH]CN + [H] | 377.4 |
| methylthio | CCCNCSC | CCCN[CH]SC + [H] | 378.1 |
| trifluoromethyl | CCCNCC(F)(F)F | CCCN[CH]C(F)(F)F + [H] | 381.1 |
| amino | CCCNCN | CCCN[CH]N + [H] | 381.8 |
| methyl | CCCNCC | C[CH]NCCC + [H] | 383.8 |
| isopropyl | CCCNCC(C)C | CCCN[CH]C(C)C + [H] | 384.2 |
| dimethylamino | CCCNCN(C)C | CCCN[CH]N(C)C + [H] | 384.8 |
| hydroxy | CCCNCO | CCCN[CH]O + [H] | 396.6 |
| methoxy | CCCNCOC | CCCN[CH]OC + [H] | 397.8 |
| bromo | CCCNCBr | CCCN[CH]Br + [H] | 407.9 |
| fluoro | CCCNCF | CCCN[CH]F + [H] | 415.5 |

## Proton affinity

| substituent | molecule | product | proton affinity (kJ/mol) |
| --- | --- | --- | --- |
| bromo | O=C(Br)Cc1ccc(F)cc1 | [OH+]=C(Br)Cc1ccc(F)cc1 | 769.0 |
| chloro | O=C(Cl)Cc1ccc(F)cc1 | [OH+]=C(Cl)Cc1ccc(F)cc1 | 770.3 |
| carboxy | O=C(O)C(=O)Cc1ccc(F)cc1 | O=C(O)C(=[OH+])Cc1ccc(F)cc1 | 792.6 |
| H | O=CCc1ccc(F)cc1 | [OH+]=CCc1ccc(F)cc1 | 797.5 |
| acetyl | CC(=O)C(=O)Cc1ccc(F)cc1 | CC(=O)C(=[OH+])Cc1ccc(F)cc1 | 807.7 |
| hydroxy | O=C(O)Cc1ccc(F)cc1 | OC(=[OH+])Cc1ccc(F)cc1 | 819.2 |
| methoxycarbonyl | COC(=O)C(=O)Cc1ccc(F)cc1 | COC(=O)C(=[OH+])Cc1ccc(F)cc1 | 820.0 |
| dihydroxyboryl | O=C(Cc1ccc(F)cc1)B(O)O | OB(O)C(=[OH+])Cc1ccc(F)cc1 | 840.4 |
| methoxy | COC(=O)Cc1ccc(F)cc1 | COC(=[OH+])Cc1ccc(F)cc1 | 846.5 |
| 4-methylphenyl | Cc1ccc(C(=O)Cc2ccc(F)cc2)cc1 | Cc1ccc(C(=[OH+])Cc2ccc(F)cc2)cc1 | 874.0 |